## Computed conformers of O=[N+]([O-])[C@@H]1CCC[C@H]([N+](=O)[O-])N1 (gas phase, atoms numbered as in the SMILES, hydrogens last, ±0.4 kJ/mol)

conformer: shape, relative energy (kJ/mol)
1: O1-N2-C4-C5 86°; C7-C8-N9-O10 -86°; N2 on C4 equatorial; N9 on C8 equatorial, 0.0
2: O1-N2-C4-C5 162°; C7-C8-N9-O10 21°; N2 on C4 equatorial; N9 on C8 equatorial, 0.9
3: O1-N2-C4-C5 117°; C7-C8-N9-O10 47°; hydrogen bond N12-H···O1 2.05 Å, 5.2